# Proton affinity by substituent (calculated, gas phase, 298.15 K, machine-learned potential, ±0.02 eV)

substituent	molecule	product	proton affinity (eV)
methoxy	COc1ncccc1NC(C)=O	COc1[nH+]cccc1NC(C)=O	9.555
4-chlorophenyl	CC(=O)Nc1cccnc1-c1ccc(Cl)cc1	CC(=O)Nc1ccc[nH+]c1-c1ccc(Cl)cc1	9.890
methoxycarbonyl	COC(=O)c1ncccc1NC(C)=O	COC(=O)c1[nH+]cccc1NC(C)=O	9.812
trifluoromethyl	CC(=O)Nc1cccnc1C(F)(F)F	CC(=O)Nc1ccc[nH+]c1C(F)(F)F	9.372
acetoxy	CC(=O)Nc1cccnc1OC(C)=O	CC(=O)Nc1ccc[nH+]c1OC(C)=O	9.776
hydroxymethyl	CC(=O)Nc1cccnc1CO	CC(=O)Nc1ccc[nH+]c1CO	9.907
fluoro	CC(=O)Nc1cccnc1F	CC(=O)Nc1ccc[nH+]c1F	9.241
hydroxy	CC(=O)Nc1cccnc1O	CC(=O)Nc1ccc[nH+]c1O	9.852
amino	CC(=O)Nc1cccnc1N	CC(=O)Nc1ccc[nH+]c1N	9.930
methylsulfonyl	CC(=O)Nc1cccnc1S(C)(=O)=O	CC(=O)Nc1ccc[nH+]c1S(C)(=O)=O	9.440
dimethylphosphoryl	CC(=O)Nc1cccnc1P(C)(C)=O	CC(=O)Nc1ccc[nH+]c1P(C)(C)=O	9.532
ethynyl	C#Cc1ncccc1NC(C)=O	C#Cc1[nH+]cccc1NC(C)=O	9.728
nitroamino	CC(=O)Nc1cccnc1N[N+](=O)[O-]	CC(=O)Nc1ccc[nH+]c1N[N+](=O)[O-]	9.544
sulfooxy	CC(=O)Nc1cccnc1OS(=O)(=O)O	CC(=O)Nc1ccc[nH+]c1OS(=O)(=O)O	9.293
H	3-acetamidopyridine, CC(=O)Nc1cccnc1	CC(=O)Nc1ccc[nH+]c1	9.845
hydroperoxy	CC(=O)Nc1cccnc1OO	CC(=O)Nc1ccc[nH+]c1OO	9.428
mercapto	CC(=O)Nc1cccnc1S	CC(=O)Nc1ccc[nH+]c1S	9.635
nitrooxy	CC(=O)Nc1cccnc1O[N+](=O)[O-]	CC(=O)Nc1ccc[nH+]c1O[N+](=O)[O-]	9.373
cyano	CC(=O)Nc1cccnc1C#N	CC(=O)Nc1ccc[nH+]c1C#N	9.183